Reaction enthalpies from bond strengths (computed, isolated molecules, 298.15 K, bond dissociation enthalpies in kJ/mol, from a machine-learned potential, ±2 kJ/mol)

COC(=O)CC(C)(C)C + F -> CC(C)(C)CC(=O)OCF + [H][H]; broken C-H in COC(=O)CC(C)(C)C 415, F-H in F 570; formed C-F in CC(C)(C)CC(=O)OCF 481, H-H in [H][H] 435; ΔH 985 - 916 = 69 kJ/mol

COC(=O)CC1CCC1 + N -> NC1CCC1 + COC(C)=O; broken C-C in COC(=O)CC1CCC1 364, N-H in N 449; formed C-N in NC1CCC1 370, C-H in COC(C)=O 412; ΔH 813 - 782 = 31 kJ/mol

COC(=O)CCC(C)=O + BrBr -> COC(=O)CCBr + CC(=O)Br; broken C-C in COC(=O)CCC(C)=O 357, Br-Br in BrBr 192; formed C-Br in COC(=O)CCBr 295, C-Br in CC(=O)Br 290; ΔH 549 - 585 = -36 kJ/mol

COC(=O)CCCl + O -> O=C(O)CCCl + CO; broken C-O in COC(=O)CCCl 422, O-H in O 496; formed C-O in O=C(O)CCCl 459, O-H in CO 438; ΔH 918 - 897 = 21 kJ/mol

COC(=O)CF + F -> COC(=O)C(F)F + [H][H]; broken C-H in COC(=O)CF 391, F-H in F 570; formed C-F in COC(=O)C(F)F 457, H-H in [H][H] 435; ΔH 961 - 892 = 69 kJ/mol

COC(=O)C[SiH3] + OO -> CO + O=C(C[SiH3])OO; broken C-O in COC(=O)C[SiH3] 365, O-O in OO 210; formed C-O in CO 384, O-O in O=C(C[SiH3])OO 191; ΔH 575 - 575 = 0 kJ/mol

COCCC=O + S -> O=CS + CCOC; broken C-C in COCCC=O 352, S-H in S 380; formed C-S in O=CS 309, C-H in CCOC 429; ΔH 732 - 738 = -6 kJ/mol

CP(C)C(=O)CC=O + C -> CP(C)C + O=CCC=O; broken P-C in CP(C)C(=O)CC=O 271, C-H in C 438; formed P-C in CP(C)C 311, C-H in O=CCC=O 373; ΔH 709 - 684 = 25 kJ/mol